A molecule relaxed and distorted, calculated positions (Å). Atoms in the order of the SMILES, hydrogens last

Cl[C@@H](CCC1CCC1)C1CCC1:

1.025 eV higher:
atom  x (Å)   y (Å)   z (Å)
Cl1   -0.934  -1.437  -2.301
C2    -1.015  -0.758  -0.677
C3    -1.050  0.693   -0.596
C4    -0.052  1.519   -1.402
C5    1.380   1.312   -0.958
C6    1.761   1.648   0.503
C7    3.118   2.163   -0.022
C8    2.465   2.315   -1.413
C9    -1.776  -1.562  0.259
C10   -1.550  -3.071  0.483
C11   -1.951  -2.865  1.961
C12   -1.645  -1.362  1.789
H13   0.209   -1.037  -0.308
H14   -2.068  0.886   -0.945
H15   -1.007  1.002   0.453
H16   -0.306  2.576   -1.283
H17   -0.152  1.284   -2.464
H18   1.715   0.300   -1.198
H19   1.148   2.472   0.873
H20   1.761   0.846   1.240
H21   3.865   1.371   -0.023
H22   3.543   3.049   0.444
H23   2.036   3.309   -1.538
H24   3.057   2.067   -2.291
H25   -2.800  -1.369  -0.069
H26   -2.130  -3.766  -0.120
H27   -0.492  -3.316  0.389
H28   -1.397  -3.412  2.718
H29   -3.017  -3.034  2.108
H30   -2.304  -0.642  2.268
H31   -0.612  -1.135  2.059

Relaxed:
atom  x (Å)   y (Å)   z (Å)
Cl1   -0.934  -1.437  -2.301
C2    -0.812  -0.804  -0.615
C3    -1.050  0.693   -0.596
C4    -0.052  1.519   -1.402
C5    1.380   1.312   -0.958
C6    1.761   1.648   0.503
C7    3.118   2.163   -0.022
C8    2.465   2.315   -1.413
C9    -1.776  -1.562  0.259
C10   -1.550  -3.071  0.483
C11   -1.951  -2.865  1.961
C12   -1.645  -1.362  1.789
H13   0.209   -1.037  -0.308
H14   -2.068  0.886   -0.945
H15   -1.007  1.002   0.453
H16   -0.306  2.576   -1.283
H17   -0.152  1.284   -2.464
H18   1.715   0.300   -1.198
H19   1.148   2.472   0.873
H20   1.761   0.846   1.240
H21   3.865   1.371   -0.023
H22   3.543   3.049   0.444
H23   2.036   3.309   -1.538
H24   3.057   2.067   -2.291
H25   -2.800  -1.369  -0.069
H26   -2.130  -3.766  -0.120
H27   -0.492  -3.316  0.389
H28   -1.397  -3.412  2.718
H29   -3.017  -3.034  2.108
H30   -2.304  -0.642  2.268
H31   -0.612  -1.135  2.059